Computed geometry of C#CC(=C)CO/C=C\c1ccc(Cl)cc1, C13H11ClO (isolated molecules, Å, at the energy minimum)

Rotational constants (GHz): 1.491, 0.188, 0.177

26
C13H11ClO
C 0.9826 -4.0980 1.3647
H 0.9880 -3.0122 -1.0972
H 0.9312 -1.9155 2.8975
C -1.9314 3.6923 -0.1618
C 0.6231 -2.7631 0.9985
H -3.2724 2.0496 0.1245
H 1.3102 3.4490 -1.0480
H -0.7070 -3.1518 -0.6296
C 1.2741 -5.2451 1.6049
O -0.0511 -1.2532 -0.7876
H -0.4001 5.1495 -0.5164
C -0.6466 4.0983 -0.4942
C 1.0758 0.8243 -1.0762
C 0.0047 1.7680 -0.7668
H 0.3596 -0.7537 1.5647
C 0.3065 3.1358 -0.7922
C 0.6392 -1.7505 1.8718
C 1.0576 -0.5144 -1.0567
Cl -3.1328 4.8803 0.2170
C -1.3041 1.3902 -0.4346
H -1.5723 0.3461 -0.4170
H 2.0283 1.2590 -1.3477
H 1.5383 -6.2459 1.8414
H 1.9512 -1.0852 -1.2826
C 0.2129 -2.5990 -0.4450
C -2.2656 2.3453 -0.1314